Bond lengths and angles (calculated, isolated molecules, atoms numbered as in the SMILES, hydrogens last)

CNC(=O)[C@@H]1c2ccncc2[C@](C)(B(O)O)N[C@@H]1C(=O)OC:

bond: length (Å)
C1-N2: 1.448
N2-C3: 1.347
C3=O4: 1.220
C3-C5: 1.535
C5-C6: 1.503
C6:C7: 1.395
C7:C8: 1.386
C8:N9: 1.337
N9:C10: 1.332
C10:C11: 1.401
C11-C12: 1.522
C12-C13: 1.535
C12-B14: 1.601
B14-O15: 1.360
B14-O16: 1.355
C12-N17: 1.479
N17-C18: 1.452
C18-C19: 1.515
C19=O20: 1.203
C19-O21: 1.336
O21-C22: 1.433
C18-C5: 1.524
C11:C6: 1.397
C1-H23: 1.086
C1-H24: 1.087
C1-H25: 1.089
N2-H26: 1.003
C5-H27: 1.092
C7-H28: 1.082
C8-H29: 1.082
C10-H30: 1.083
C13-H31: 1.091
C13-H32: 1.088
C13-H33: 1.091
O15-H34: 0.960
O16-H35: 0.969
N17-H36: 1.012
C18-H37: 1.099
C22-H38: 1.084
C22-H39: 1.087
C22-H40: 1.086

angle: value (degrees)
C1-N2-C3: 120.4
N2-C3-O4: 122.3
N2-C3-C5: 116.9
O4-C3-C5: 120.8
C3-C5-C6: 114.3
C3-C5-C18: 108.3
C6-C5-C18: 107.6
C5-C6-C7: 121.2
C5-C6-C11: 120.6
C7-C6-C11: 118.2
C6-C7-C8: 119.5
C7-C8-N9: 123.2
C8-N9-C10: 117.0
N9-C10-C11: 124.7

CC(=O)OCNCC(C)C:

bond: length (Å)
C1-C2: 1.500
C2=O3: 1.208
C2-O4: 1.340
O4-C5: 1.466
C5-N6: 1.412
N6-C7: 1.455
C7-C8: 1.523
C8-C9: 1.522
C8-C10: 1.523
C1-H11: 1.084
C1-H12: 1.089
C1-H13: 1.087
C5-H14: 1.086
C5-H15: 1.086
N6-H16: 1.011
C7-H17: 1.095
C7-H18: 1.097
C8-H19: 1.096
C9-H20: 1.088
C9-H21: 1.092
C9-H22: 1.090
C10-H23: 1.090
C10-H24: 1.092
C10-H25: 1.089

angle: value (degrees)
C1-C2-O3: 124.9
C1-C2-O4: 111.4
O3-C2-O4: 123.6
C2-O4-C5: 114.7
O4-C5-N6: 115.1
C5-N6-C7: 115.5
N6-C7-C8: 111.5
C7-C8-C9: 111.4
C7-C8-C10: 109.8
C9-C8-C10: 111.0

COC(=O)N[C@@H](CC#N)C(=O)O:

bond: length (Å)
C1-O2: 1.431
O2-C3: 1.340
C3=O4: 1.212
C3-N5: 1.355
N5-C6: 1.433
C6-C7: 1.537
C7-C8: 1.461
C8#N9: 1.156
C6-C10: 1.514
C10=O11: 1.200
C10-O12: 1.340
C1-H13: 1.083
C1-H14: 1.086
C1-H15: 1.086
N5-H16: 1.006
C6-H17: 1.093
C7-H18: 1.088
C7-H19: 1.088
O12-H20: 0.966

angle: value (degrees)
C1-O2-C3: 114.0
O2-C3-O4: 125.0
O2-C3-N5: 111.0
O4-C3-N5: 124.1
C3-N5-C6: 119.5
N5-C6-C7: 112.5
N5-C6-C10: 108.0
C7-C6-C10: 111.7
C6-C7-C8: 111.6
C7-C8-N9: 178.1
C6-C10-O11: 124.8
C6-C10-O12: 111.2
O11-C10-O12: 124.1